**Computed conformers (gas phase, atoms numbered as in the SMILES, hydrogens last, ±0.1 kcal/mol)**

CN(C)[C@@]12CCCC[C@@]1(NC(=O)C1CCCC1)NCOC2

conformer: shape, ΔE (kcal/mol)
- 1: C1-N2-C4-C5 -179°; C8-C9-N10-C11 69°; C9-N10-C11-O12 1°; N10-C11-C13-C14 107°; N2 on C4 axial; C21 on C4 equatorial; N10 on C9 axial; N18 on C9 equatorial; N2 on C4 axial; C5 on C4 equatorial; C8 on C9 equatorial; N10 on C9 axial; hydrogen bond N18-H···O12 2.14 Å, 0.00
- 2: C1-N2-C4-C5 69°; C8-C9-N10-C11 71°; C9-N10-C11-O12 -1°; N10-C11-C13-C14 -102°; N2 on C4 axial; C21 on C4 equatorial; N10 on C9 axial; N18 on C9 equatorial; N2 on C4 axial; C5 on C4 equatorial; C8 on C9 equatorial; N10 on C9 axial; hydrogen bond N18-H···O12 2.14 Å, 0.28
- 3: C1-N2-C4-C5 -163°; C8-C9-N10-C11 70°; C9-N10-C11-O12 1°; N10-C11-C13-C14 -51°; N2 on C4 axial; C21 on C4 equatorial; N10 on C9 axial; N18 on C9 equatorial; N2 on C4 axial; C5 on C4 equatorial; C8 on C9 equatorial; N10 on C9 axial; hydrogen bond N18-H···O12 2.14 Å, 1.86
- 4: C1-N2-C4-C5 54°; C8-C9-N10-C11 71°; C9-N10-C11-O12 -14°; N10-C11-C13-C14 167°; hydrogen bond N18-H···O12 2.15 Å, 3.70
- 5: C1-N2-C4-C5 -96°; C8-C9-N10-C11 75°; C9-N10-C11-O12 -11°; N10-C11-C13-C14 161°; hydrogen bond N18-H···O12 2.09 Å, 4.68

CN(C)[C@@]12CCCC[C@]1(NC(=O)C1CCCC1)NCOC2

- 1: C1-N2-C4-C5 -50°; C8-C9-N10-C11 -69°; C9-N10-C11-O12 -1°; N10-C11-C13-C14 98°; N2 on C4 axial; C21 on C4 equatorial; N10 on C9 equatorial; N18 on C9 axial; N2 on C4 equatorial; C5 on C4 axial; C8 on C9 equatorial; N10 on C9 axial; hydrogen bond N10-H···N2 2.10 Å; hydrogen bond N18-H···O12 2.17 Å, 0.00
- 2: C1-N2-C4-C5 63°; C8-C9-N10-C11 -70°; C9-N10-C11-O12 5°; N10-C11-C13-C14 -145°; hydrogen bond N10-H···N2 2.09 Å; hydrogen bond N18-H···O12 2.14 Å, 4.34
- 3: C1-N2-C4-C5 -49°; C8-C9-N10-C11 -72°; C9-N10-C11-O12 9°; N10-C11-C13-C14 -129°; hydrogen bond N10-H···N2 2.02 Å; hydrogen bond N18-H···O12 2.26 Å, 4.91
- 4: C1-N2-C4-C5 -48°; C8-C9-N10-C11 -71°; C9-N10-C11-O12 8°; N10-C11-C13-C14 126°; hydrogen bond N10-H···N2 1.99 Å; hydrogen bond N18-H···O12 2.26 Å, 5.94
- 5: C1-N2-C4-C5 -38°; C8-C9-N10-C11 -68°; C9-N10-C11-O12 11°; N10-C11-C13-C14 -53°; hydrogen bond N10-H···N2 1.98 Å; hydrogen bond N18-H···O12 2.27 Å, 8.38

CC(C)N(C#N)c1nnsn1

- 1: C1-C2-N4-C5 46°; C2-N4-C7-N8 10°, 0.00
- 2: C1-C2-N4-C5 116°; C2-N4-C7-N8 -1°, 1.95

OCc1ccc(S)cn1

- 1: H10-O1-C2-C3 2°; O1-C2-C3-C4 179°; C5-C6-S7-H15 179°; hydrogen bond O1-H···N9 1.98 Å, 0.00
- 2: H10-O1-C2-C3 -1°; O1-C2-C3-C4 -179°; C5-C6-S7-H15 36°; hydrogen bond O1-H···N9 1.98 Å, 0.35
- 3: H10-O1-C2-C3 179°; O1-C2-C3-C4 -2°; C5-C6-S7-H15 176°, 1.78
- 4: H10-O1-C2-C3 -179°; O1-C2-C3-C4 0°; C5-C6-S7-H15 -30°, 2.11

C=C[C@@H](OC/C=C/C=O)OC(C)=O

- 1: C1-C2-C3-O4 126°; C2-C3-O4-C5 -173°; C3-O4-C5-C6 -90°; O4-C5-C6-C7 136°; C6-C7-C8-O9 178°, 0.00
- 2: C1-C2-C3-O4 -129°; C2-C3-O4-C5 63°; C3-O4-C5-C6 108°; O4-C5-C6-C7 0°; C6-C7-C8-O9 176°, 0.76
- 3: C1-C2-C3-O4 137°; C2-C3-O4-C5 -170°; C3-O4-C5-C6 72°; O4-C5-C6-C7 -127°; C6-C7-C8-O9 178°, 1.05
- 4: C1-C2-C3-O4 136°; C2-C3-O4-C5 -171°; C3-O4-C5-C6 -104°; O4-C5-C6-C7 3°; C6-C7-C8-O9 -178°, 1.11
- 5: C1-C2-C3-O4 -132°; C2-C3-O4-C5 -167°; C3-O4-C5-C6 176°; O4-C5-C6-C7 -132°; C6-C7-C8-O9 179°, 1.35

C=C[C@@H](OC/C=C\C=O)OC(C)=O

- 1: C1-C2-C3-O4 136°; C2-C3-O4-C5 -172°; C3-O4-C5-C6 173°; O4-C5-C6-C7 180°; C6-C7-C8-O9 0°, 0.00
- 2: C1-C2-C3-O4 123°; C2-C3-O4-C5 -164°; C3-O4-C5-C6 -92°; O4-C5-C6-C7 -12°; C6-C7-C8-O9 167°, 0.00
- 3: C1-C2-C3-O4 126°; C2-C3-O4-C5 -172°; C3-O4-C5-C6 171°; O4-C5-C6-C7 134°; C6-C7-C8-O9 179°, 0.80
- 4: C1-C2-C3-O4 114°; C2-C3-O4-C5 -87°; C3-O4-C5-C6 -177°; O4-C5-C6-C7 -176°; C6-C7-C8-O9 -2°, 0.82
- 5: C1-C2-C3-O4 6°; C2-C3-O4-C5 -167°; C3-O4-C5-C6 75°; O4-C5-C6-C7 -164°; C6-C7-C8-O9 -11°, 1.08